Calculated bond dissociation enthalpies of CC(=O)NCC=CC(=O)CC(F)(F)F (isolated molecules, 298.15 K, ±0.6 kcal/mol)

| bond | radicals formed | bond dissociation enthalpy (kcal/mol) |
| --- | --- | --- |
| C-F | CC(=O)NCC=CC(=O)C[C](F)F + [F] | 126.3 |
| N-H | CC(=O)[N]CC=CC(=O)CC(F)(F)F + [H] | 108.7 |
| C-H | CC(=O)NC[C]=CC(=O)CC(F)(F)F + [H] | 108.2 |
| C-H | CC(=O)NCC=[C]C(=O)CC(F)(F)F + [H] | 107.4 |
| C-H | CC(=O)NCC=CC(=O)[CH]C(F)(F)F + [H] | 98.9 |
| C-H | [CH2]C(=O)NCC=CC(=O)CC(F)(F)F + [H] | 98.8 |
| C-C | [CH]=CCNC(C)=O + O=[C]CC(F)(F)F | 97.3 |
| C-N | C[C]=O + [NH]CC=CC(=O)CC(F)(F)F | 96.3 |
| C-C | [CH2]NC(C)=O + [CH]=CC(=O)CC(F)(F)F | 95.2 |
| C-C | [CH2]C(=O)C=CCNC(C)=O + F[C](F)F | 92.0 |
| C-C | [CH3] + O=[C]NCC=CC(=O)CC(F)(F)F | 89.0 |
| C-C | CC(=O)NCC=C[C]=O + [CH2]C(F)(F)F | 83.4 |
| C-N | CC([NH])=O + [CH2]C=CC(=O)CC(F)(F)F | 77.5 |
| C-H | CC(=O)N[CH]C=CC(=O)CC(F)(F)F + [H] | 70.7 |